## Bonds broken and formed, calculated (gas phase, 298.15 K, bond dissociation enthalpies in kJ/mol, from a machine-learned potential, ±2 kJ/mol)

CS(=O)(=O)c1ccnc(C=O)n1 + hydrogen peroxide (OO) → water (O) + CS(=O)(=O)c1ccnc(C(=O)O)n1; broken H-C in CS(=O)(=O)c1ccnc(C=O)n1 385.6, O-O in hydrogen peroxide (OO) 209.5; formed H-O in water (O) 496.4, C-O in CS(=O)(=O)c1ccnc(C(=O)O)n1 459.5; ΔH 595.1 - 955.9 = -360.8 kJ/mol